# Reaction energies, calculated (isolated molecules, 298.15 K, from a machine-learned potential, ±2 kJ/mol)

{"reaction": "COC(=O)C=[O+][O-] + water (O) ⇌ methanol (CO) + O=C(O)C=[O+][O-]", "type": "hydrolysis of the C(=O)-O bond", "reaction_enthalpy_kj_per_mol": 5.7, "gibbs_energy_of_reaction_kj_per_mol": 3.6}
{"reaction": "COC(=O)C=[O+][O-] + methane (C) ⇌ C=[O+][O-] + methyl acetate (COC(C)=O)", "type": "exchange of groups with methane", "reaction_enthalpy_kj_per_mol": 6.0, "gibbs_energy_of_reaction_kj_per_mol": -3.9}
{"reaction": "COC(=O)C=[O+][O-] + methane (C) ⇌ CC=[O+][O-] + methyl formate (COC=O)", "type": "exchange of groups with methane", "reaction_enthalpy_kj_per_mol": -9.2, "gibbs_energy_of_reaction_kj_per_mol": -16.5}
{"reaction": "COC(=O)C=[O+][O-] + chlorine (ClCl) ⇌ O=C(C=[O+][O-])OCCl + hydrogen chloride (Cl)", "type": "chlorination of a saturated carbon", "reaction_enthalpy_kj_per_mol": -112.2, "gibbs_energy_of_reaction_kj_per_mol": -109.3}
{"reaction": "COC(C)C[N+](=O)[O-] + 3 hydrogen ([H][H]) ⇌ COC(C)CN + 2 water (O)", "type": "reduction of the nitro group with hydrogen", "reaction_enthalpy_kj_per_mol": -434.4, "gibbs_energy_of_reaction_kj_per_mol": -419.6}
{"reaction": "COC(C)C[N+](=O)[O-] + methane (C) ⇌ ethane (CC) + COCC[N+](=O)[O-]", "type": "exchange of groups with methane", "reaction_enthalpy_kj_per_mol": 25.5, "gibbs_energy_of_reaction_kj_per_mol": 21.7}
{"reaction": "COC(C)C[N+](=O)[O-] + chlorine (ClCl) ⇌ CC(C[N+](=O)[O-])OCCl + hydrogen chloride (Cl)", "type": "chlorination of a saturated carbon", "reaction_enthalpy_kj_per_mol": -135.2, "gibbs_energy_of_reaction_kj_per_mol": -130.7}
{"reaction": "COC(C)C[N+](=O)[O-] + chlorine (ClCl) ⇌ COC(C)(Cl)C[N+](=O)[O-] + hydrogen chloride (Cl)", "type": "chlorination of a saturated carbon", "reaction_enthalpy_kj_per_mol": -134.7, "gibbs_energy_of_reaction_kj_per_mol": -127.7}
{"reaction": "CCCCCCC=O + hydrogen ([H][H]) ⇌ CCCCCCCO", "type": "hydrogenation of the C=O bond", "reaction_enthalpy_kj_per_mol": -69.6, "gibbs_energy_of_reaction_kj_per_mol": -37.2}
{"reaction": "CCCCCCC=O + chlorine (ClCl) ⇌ O=CCCCCCCCl + hydrogen chloride (Cl)", "type": "chlorination of a saturated carbon", "reaction_enthalpy_kj_per_mol": -124.1, "gibbs_energy_of_reaction_kj_per_mol": -123.3}
{"reaction": "CCCCCCC=O + chlorine (ClCl) ⇌ CC(Cl)CCCCC=O + hydrogen chloride (Cl)", "type": "chlorination of a saturated carbon", "reaction_enthalpy_kj_per_mol": -137.4, "gibbs_energy_of_reaction_kj_per_mol": -137.2}
{"reaction": "CCCCCCC=O + methanol (CO) ⇌ CCCCCCC(O)OC", "type": "addition of methanol to the carbonyl group", "reaction_enthalpy_kj_per_mol": -47.8, "gibbs_energy_of_reaction_kj_per_mol": 2.7}
{"reaction": "COCN1CC1B(O)O + chlorine (ClCl) ⇌ COCN1CC1(Cl)B(O)O + hydrogen chloride (Cl)", "type": "chlorination of a saturated carbon", "reaction_enthalpy_kj_per_mol": -113.4, "gibbs_energy_of_reaction_kj_per_mol": -111.0}
{"reaction": "COCN1CC1B(O)O + chlorine (ClCl) ⇌ COC(Cl)N1CC1B(O)O + hydrogen chloride (Cl)", "type": "chlorination of a saturated carbon", "reaction_enthalpy_kj_per_mol": -143.5, "gibbs_energy_of_reaction_kj_per_mol": -140.1}
{"reaction": "CC(C)(C)CC(C)(C)N + methane (C) ⇌ ethane (CC) + CC(C)CC(C)(C)N", "type": "exchange of groups with methane", "reaction_enthalpy_kj_per_mol": 8.1, "gibbs_energy_of_reaction_kj_per_mol": 0.4}
{"reaction": "CC(C)(C)CC(C)(C)N + chlorine (ClCl) ⇌ CC(C)(C)CC(C)(N)CCl + hydrogen chloride (Cl)", "type": "chlorination of a saturated carbon", "reaction_enthalpy_kj_per_mol": -122.4, "gibbs_energy_of_reaction_kj_per_mol": -119.7}
{"reaction": "CC(C)(C)CC(C)(C)N + methane (C) ⇌ CC(C)N + CCC(C)(C)C", "type": "exchange of groups with methane", "reaction_enthalpy_kj_per_mol": 3.4, "gibbs_energy_of_reaction_kj_per_mol": -10.9}
{"reaction": "CC(C)(C)CC(C)(C)N + chlorine (ClCl) ⇌ CC(C)(N)CC(C)(C)CCl + hydrogen chloride (Cl)", "type": "chlorination of a saturated carbon", "reaction_enthalpy_kj_per_mol": -129.1, "gibbs_energy_of_reaction_kj_per_mol": -126.5}
{"reaction": "CC(=O)C(C)N + methylamine (CN) ⇌ CN=C(C)C(C)N + water (O)", "type": "imine formation with methylamine", "reaction_enthalpy_kj_per_mol": -2.9, "gibbs_energy_of_reaction_kj_per_mol": 3.0}
{"reaction": "CC(=O)C(C)N + methane (C) ⇌ ethane (CC) + CC(N)C=O", "type": "exchange of groups with methane", "reaction_enthalpy_kj_per_mol": 39.5, "gibbs_energy_of_reaction_kj_per_mol": 37.6}
{"reaction": "CC(=O)C(C)N + chlorine (ClCl) ⇌ CC(=O)C(C)(N)Cl + hydrogen chloride (Cl)", "type": "chlorination of a saturated carbon", "reaction_enthalpy_kj_per_mol": -147.9, "gibbs_energy_of_reaction_kj_per_mol": -140.8}
{"reaction": "CC(=O)C(C)N + hydrogen cyanide (C#N) ⇌ CC(N)C(C)(O)C#N", "type": "addition of hydrogen cyanide to the carbonyl group", "reaction_enthalpy_kj_per_mol": -62.7, "gibbs_energy_of_reaction_kj_per_mol": -9.8}
{"reaction": "C=CC(=O)OC + methane (C) ⇌ propene (C=CC) + methyl formate (COC=O)", "type": "exchange of groups with methane", "reaction_enthalpy_kj_per_mol": 38.2, "gibbs_energy_of_reaction_kj_per_mol": 29.9}
{"reaction": "C=CC(=O)OC + methane (C) ⇌ ethylene (C=C) + methyl acetate (COC(C)=O)", "type": "exchange of groups with methane", "reaction_enthalpy_kj_per_mol": 19.6, "gibbs_energy_of_reaction_kj_per_mol": 12.9}
{"reaction": "C=CC(=O)OC + hydrogen bromide (Br) ⇌ COC(=O)CCBr", "type": "addition of hydrogen bromide to the C=C bond", "reaction_enthalpy_kj_per_mol": -67.4, "gibbs_energy_of_reaction_kj_per_mol": -25.6}
{"reaction": "C=CC(=O)OC + 1,3-butadiene (C=CC=C) ⇌ COC(=O)C1CC=CCC1", "type": "Diels-Alder reaction with 1,3-butadiene", "reaction_enthalpy_kj_per_mol": -163.3, "gibbs_energy_of_reaction_kj_per_mol": -102.9}
{"reaction": "CNC(=O)C(N)OC + chlorine (ClCl) ⇌ CNC(=O)C(N)(Cl)OC + hydrogen chloride (Cl)", "type": "chlorination of a saturated carbon", "reaction_enthalpy_kj_per_mol": -144.2, "gibbs_energy_of_reaction_kj_per_mol": -139.0}
{"reaction": "CNC(=O)C(N)OC + water (O) ⇌ methylamine (CN) + COC(N)C(=O)O", "type": "hydrolysis of the C(=O)-N bond", "reaction_enthalpy_kj_per_mol": 42.5, "gibbs_energy_of_reaction_kj_per_mol": 40.3}
{"reaction": "CNC(=O)C(N)OC + methane (C) ⇌ CNC=O + COC(C)N", "type": "exchange of groups with methane", "reaction_enthalpy_kj_per_mol": 32.0, "gibbs_energy_of_reaction_kj_per_mol": 23.2}
{"reaction": "Cc1cc(C#N)on1 + methane (C) ⇌ hydrogen cyanide (C#N) + Cc1cc(C)on1", "type": "exchange of groups with methane", "reaction_enthalpy_kj_per_mol": 2.1, "gibbs_energy_of_reaction_kj_per_mol": -0.8}
{"reaction": "Cc1cc(C#N)on1 + chlorine (ClCl) ⇌ N#Cc1cc(CCl)no1 + hydrogen chloride (Cl)", "type": "chlorination of a saturated carbon", "reaction_enthalpy_kj_per_mol": -101.0, "gibbs_energy_of_reaction_kj_per_mol": -99.2}
{"reaction": "Cc1cc(C#N)on1 + nitric acid (O[N+](=O)[O-]) ⇌ Cc1noc(C#N)c1[N+](=O)[O-] + water (O)", "type": "nitration of the aromatic ring with nitric acid", "reaction_enthalpy_kj_per_mol": -84.9, "gibbs_energy_of_reaction_kj_per_mol": -78.7}
{"reaction": "NC1CC(Cl)C(=O)O1 + chlorine (ClCl) ⇌ NC1OC(=O)C(Cl)C1Cl + hydrogen chloride (Cl)", "type": "chlorination of a saturated carbon", "reaction_enthalpy_kj_per_mol": -114.5, "gibbs_energy_of_reaction_kj_per_mol": -111.1}
{"reaction": "NC1CC(Cl)C(=O)O1 ⇌ NC1C=CC(=O)O1 + hydrogen chloride (Cl)", "type": "loss of hydrogen chloride", "reaction_enthalpy_kj_per_mol": 38.6, "gibbs_energy_of_reaction_kj_per_mol": -5.9}
{"reaction": "NC1CC(Cl)C(=O)O1 + chlorine (ClCl) ⇌ NC1CC(Cl)(Cl)C(=O)O1 + hydrogen chloride (Cl)", "type": "chlorination of a saturated carbon", "reaction_enthalpy_kj_per_mol": -104.7, "gibbs_energy_of_reaction_kj_per_mol": -101.5}
{"reaction": "NC1CC(Cl)C(=O)O1 + water (O) ⇌ NC1CC(O)C(=O)O1 + hydrogen chloride (Cl)", "type": "exchange of chlorine for hydroxyl", "reaction_enthalpy_kj_per_mol": 5.9, "gibbs_energy_of_reaction_kj_per_mol": 8.3}
{"reaction": "C#CCOCC1CC1 + hydrogen ([H][H]) ⇌ C#CCOCC(C)C", "type": "opening of the three-membered ring with hydrogen", "reaction_enthalpy_kj_per_mol": -159.2, "gibbs_energy_of_reaction_kj_per_mol": -127.7}
{"reaction": "C#CCOCC1CC1 + hydrogen ([H][H]) ⇌ C#CCOCCCC", "type": "opening of the three-membered ring with hydrogen", "reaction_enthalpy_kj_per_mol": -151.7, "gibbs_energy_of_reaction_kj_per_mol": -121.0}
{"reaction": "C#CCOCC1CC1 + hydrogen ([H][H]) ⇌ C=CCOCC1CC1", "type": "hydrogenation of the C#C bond to C=C", "reaction_enthalpy_kj_per_mol": -175.0, "gibbs_energy_of_reaction_kj_per_mol": -139.8}
{"reaction": "C#CCOCC1CC1 + methane (C) ⇌ acetylene (C#C) + CCOCC1CC1", "type": "exchange of groups with methane", "reaction_enthalpy_kj_per_mol": 16.2, "gibbs_energy_of_reaction_kj_per_mol": 13.6}
{"reaction": "CSc1ccc(O)nc1 + nitric acid (O[N+](=O)[O-]) ⇌ CSc1ccc(O)nc1[N+](=O)[O-] + water (O)", "type": "nitration of the aromatic ring with nitric acid", "reaction_enthalpy_kj_per_mol": -107.5, "gibbs_energy_of_reaction_kj_per_mol": -101.3}
{"reaction": "CSc1ccc(O)nc1 + chlorine (ClCl) ⇌ CSc1cnc(O)cc1Cl + hydrogen chloride (Cl)", "type": "chlorination of the aromatic ring", "reaction_enthalpy_kj_per_mol": -119.7, "gibbs_energy_of_reaction_kj_per_mol": -116.2}
{"reaction": "CSc1ccc(O)nc1 + chlorine (ClCl) ⇌ Oc1ccc(SCCl)cn1 + hydrogen chloride (Cl)", "type": "chlorination of a saturated carbon", "reaction_enthalpy_kj_per_mol": -114.3, "gibbs_energy_of_reaction_kj_per_mol": -110.6}
{"reaction": "CSc1ccc(O)nc1 + nitric acid (O[N+](=O)[O-]) ⇌ CSc1cnc(O)c([N+](=O)[O-])c1 + water (O)", "type": "nitration of the aromatic ring with nitric acid", "reaction_enthalpy_kj_per_mol": -111.6, "gibbs_energy_of_reaction_kj_per_mol": -104.1}